Distorted molecules: calculated positions (Å) and forces (eV/Å, ±0.009); atoms in the order of the SMILES, hydrogens last

**CC(=O)O[C@H]1CC[C@@H](C)CC1**

Energy above the relaxed shape: 0.624 eV

{"atoms": ["C", "C", "O", "O", "C", "C", "C", "C", "C", "C", "C", "H", "H", "H", "H", "H", "H", "H", "H", "H", "H", "H", "H", "H", "H", "H", "H"],
 "positions": [[2.304, 2.666, -1.22], [1.162, 2.55, -0.329], [0.892, 3.256, 0.616], [0.416, 1.405, -0.624], [-0.712, 1.161, 0.207], [-1.673, 0.246, -0.562], [-1.11, -1.066, -0.879], [-0.697, -1.794, 0.399], [-0.121, -3.176, 0.083], [0.249, -0.911, 1.179], [-0.309, 0.425, 1.525], [2.919, 1.75, -1.157], [1.962, 2.715, -2.236], [2.815, 3.5, -0.979], [-1.192, 2.136, 0.482], [-2.601, 0.231, -0.019], [-1.906, 0.83, -1.533], [-0.22, -0.973, -1.517], [-1.846, -1.675, -1.461], [-1.634, -1.908, 1.024], [-0.816, -3.793, -0.484], [0.135, -3.676, 0.96], [0.771, -3.048, -0.502], [1.206, -0.845, 0.642], [0.558, -1.451, 2.131], [0.441, 1.023, 2.042], [-1.156, 0.339, 2.152]],
 "forces": [[-0.556, -2.761, -1.169], [-1.936, -1.445, 1.66], [0.236, -0.159, -0.795], [0.862, 1.152, -0.023], [-0.923, -0.005, 1.484], [-0.186, 3.554, -1.996], [0.136, -1.907, -0.511], [-1.288, -0.457, 0.083], [-0.733, 1.226, -0.929], [1.424, -1.909, 1.399], [1.131, 1.325, -1.57], [-0.207, 0.518, 0.111], [-0.169, 0.065, -0.538], [1.892, 2.575, 0.712], [0.372, -0.819, -0.42], [-0.409, -0.34, 0.357], [0.182, -0.945, 1.273], [-0.167, 0.099, 0.073], [0.503, 0.349, 0.454], [0.798, -0.029, -0.517], [-0.066, 0.083, 0.0], [0.448, -0.951, 1.546], [0.472, -0.018, -0.358], [-0.261, 0.289, -0.141], [-0.47, 0.516, -0.869], [-0.079, 0.058, 0.084], [-1.007, -0.062, 0.602]]}

**CP(C)(=O)CC(F)(F)F**

Energy above the relaxed shape: 1.331 eV

{"atoms": ["C", "P", "C", "O", "C", "C", "F", "F", "F", "H", "H", "H", "H", "H", "H", "H", "H"],
 "positions": [[-0.127, -0.515, -1.81], [-0.977, -0.115, -0.281], [-0.871, 1.67, -0.125], [-2.346, -0.651, -0.19], [0.028, -0.819, 1.077], [1.365, -0.321, 1.01], [2.031, -1.059, 2.271], [1.643, 0.873, 1.405], [2.197, -0.783, 0.143], [-0.743, -0.152, -2.631], [0.859, -0.06, -1.863], [-0.034, -1.596, -1.898], [0.147, 2.035, -0.245], [-1.51, 2.102, -0.895], [-1.253, 1.969, 0.85], [-0.484, -0.554, 2.003], [-0.034, -1.902, 0.97]],
 "forces": [[0.061, -0.021, 0.025], [-0.914, -0.247, -0.066], [0.044, 0.011, 0.037], [-0.063, 0.054, -0.099], [-2.176, 0.348, -1.36], [4.251, -3.493, 6.393], [-1.288, 0.685, -1.459], [-0.531, 1.696, -1.216], [-0.175, 0.587, -2.051], [-0.003, 0.023, 0.0], [0.025, 0.005, -0.059], [-0.001, 0.003, 0.002], [-0.015, 0.057, -0.01], [0.02, -0.01, -0.006], [0.011, -0.005, -0.018], [0.375, 0.173, -0.052], [0.38, 0.133, -0.062]]}